**Electron affinities of radicals, computed (isolated molecules, 298.15 K, from a machine-learned potential, ±0.019 eV)**

| radical | anion | electron affinity (eV) |
| --- | --- | --- |
| [NH]N1CCOC(Br)C1 | [NH-]N1CCOC(Br)C1 | 0.540 |
| CC(C)(CC[NH])C1CC1 | CC(C)(CC[NH-])C1CC1 | 0.828 |
| O=C[CH]C[SiH3] | O=C[CH-]C[SiH3] | 1.833 |
| N#C[CH]CO[SiH3] | N#C[CH-]CO[SiH3] | 1.990 |
| CC(=O)[CH]C(=O)O | CC(=O)[CH-]C(=O)O | 3.227 |
| CC(=O)CC([O])=O | CC(=O)CC(=O)[O-] | 3.842 |